**Calculated vibrations of CP(C)[C@H]1C=C1[S@@](C)=O, C6H11OPS (gas phase, harmonic)**

Frequencies (harmonic, cm-1): 38, 42, 68, 127, 175, 184, 206, 213, 230, 254, 284, 340, 370, 402, 514, 556, 660, 688, 704, 726, 734, 823, 856, 885, 912, 951, 963, 975, 989, 1048, 1136, 1152, 1308, 1314, 1328, 1333, 1454, 1462, 1468, 1472, 1476, 1478, 1741, 3017, 3026, 3047, 3054, 3106, 3114, 3123, 3128, 3156, 3163, 3293
Zero-point energy: 408.3 kJ/mol
Entropy at 298.15 K (vibrations below 60 cm^-1 counted as 60): 454.9 J/(mol K)
Rotational constants (GHz): 2.082, 0.694, 0.648